**Calculated bond dissociation enthalpy by substituent (isolated molecules, 298.15 K, from a machine-learned potential, ±0.02 eV)**

{"substituent": "bromo", "molecule": "O=[N+]([O-])CC(O)CBr", "product": "O=[N+]([O-])C[CH]CBr + [OH]", "bond_dissociation_enthalpy_ev": 4.080}
{"substituent": "methylsulfonyl", "molecule": "CS(=O)(=O)CC(O)C[N+](=O)[O-]", "product": "CS(=O)(=O)C[CH]C[N+](=O)[O-] + [OH]", "bond_dissociation_enthalpy_ev": 4.089}
{"substituent": "tert-butyl", "molecule": "CC(C)(C)CC(O)C[N+](=O)[O-]", "product": "CC(C)(C)C[CH]C[N+](=O)[O-] + [OH]", "bond_dissociation_enthalpy_ev": 4.091}
{"substituent": "methylthio", "molecule": "CSCC(O)C[N+](=O)[O-]", "product": "CSC[CH]C[N+](=O)[O-] + [OH]", "bond_dissociation_enthalpy_ev": 4.108}
{"substituent": "nitro", "molecule": "O=[N+]([O-])CC(O)C[N+](=O)[O-]", "product": "O=[N+]([O-])C[CH]C[N+](=O)[O-] + [OH]", "bond_dissociation_enthalpy_ev": 4.137}
{"substituent": "trifluoromethyl", "molecule": "O=[N+]([O-])CC(O)CC(F)(F)F", "product": "O=[N+]([O-])C[CH]CC(F)(F)F + [OH]", "bond_dissociation_enthalpy_ev": 4.152}
{"substituent": "mercapto", "molecule": "O=[N+]([O-])CC(O)CS", "product": "O=[N+]([O-])C[CH]CS + [OH]", "bond_dissociation_enthalpy_ev": 4.160}
{"substituent": "chloro", "molecule": "O=[N+]([O-])CC(O)CCl", "product": "O=[N+]([O-])C[CH]CCl + [OH]", "bond_dissociation_enthalpy_ev": 4.165}
{"substituent": "cyclopropyl", "molecule": "O=[N+]([O-])CC(O)CC1CC1", "product": "O=[N+]([O-])C[CH]CC1CC1 + [OH]", "bond_dissociation_enthalpy_ev": 4.171}
{"substituent": "isopropyl", "molecule": "CC(C)CC(O)C[N+](=O)[O-]", "product": "CC(C)C[CH]C[N+](=O)[O-] + [OH]", "bond_dissociation_enthalpy_ev": 4.171}
{"substituent": "acetoxy", "molecule": "CC(=O)OCC(O)C[N+](=O)[O-]", "product": "CC(=O)OC[CH]C[N+](=O)[O-] + [OH]", "bond_dissociation_enthalpy_ev": 4.173}
{"substituent": "dimethylamino", "molecule": "CN(C)CC(O)C[N+](=O)[O-]", "product": "CN(C)C[CH]C[N+](=O)[O-] + [OH]", "bond_dissociation_enthalpy_ev": 4.176}
{"substituent": "phenyl", "molecule": "O=[N+]([O-])CC(O)Cc1ccccc1", "product": "O=[N+]([O-])C[CH]Cc1ccccc1 + [OH]", "bond_dissociation_enthalpy_ev": 4.176}
{"substituent": "H", "molecule": "CC(O)C[N+](=O)[O-]", "product": "C[CH]C[N+](=O)[O-] + [OH]", "bond_dissociation_enthalpy_ev": 4.177}
{"substituent": "vinyl", "molecule": "C=CCC(O)C[N+](=O)[O-]", "product": "C=CC[CH]C[N+](=O)[O-] + [OH]", "bond_dissociation_enthalpy_ev": 4.181}
{"substituent": "formyl", "molecule": "O=CCC(O)C[N+](=O)[O-]", "product": "O=CC[CH]C[N+](=O)[O-] + [OH]", "bond_dissociation_enthalpy_ev": 4.181}
{"substituent": "fluoro", "molecule": "O=[N+]([O-])CC(O)CF", "product": "O=[N+]([O-])C[CH]CF + [OH]", "bond_dissociation_enthalpy_ev": 4.183}
{"substituent": "methoxy", "molecule": "COCC(O)C[N+](=O)[O-]", "product": "COC[CH]C[N+](=O)[O-] + [OH]", "bond_dissociation_enthalpy_ev": 4.186}
{"substituent": "acetyl", "molecule": "CC(=O)CC(O)C[N+](=O)[O-]", "product": "CC(=O)C[CH]C[N+](=O)[O-] + [OH]", "bond_dissociation_enthalpy_ev": 4.186}
{"substituent": "methyl", "molecule": "CCC(O)C[N+](=O)[O-]", "product": "CC[CH]C[N+](=O)[O-] + [OH]", "bond_dissociation_enthalpy_ev": 4.187}
{"substituent": "hydroxymethyl", "molecule": "O=[N+]([O-])CC(O)CCO", "product": "O=[N+]([O-])C[CH]CCO + [OH]", "bond_dissociation_enthalpy_ev": 4.188}
{"substituent": "ethyl", "molecule": "CCCC(O)C[N+](=O)[O-]", "product": "CCC[CH]C[N+](=O)[O-] + [OH]", "bond_dissociation_enthalpy_ev": 4.190}
{"substituent": "carboxy", "molecule": "O=C(O)CC(O)C[N+](=O)[O-]", "product": "O=C(O)C[CH]C[N+](=O)[O-] + [OH]", "bond_dissociation_enthalpy_ev": 4.192}
{"substituent": "hydroxy", "molecule": "O=[N+]([O-])CC(O)CO", "product": "O=[N+]([O-])C[CH]CO + [OH]", "bond_dissociation_enthalpy_ev": 4.198}
{"substituent": "cyano", "molecule": "N#CCC(O)C[N+](=O)[O-]", "product": "N#CC[CH]C[N+](=O)[O-] + [OH]", "bond_dissociation_enthalpy_ev": 4.199}
{"substituent": "benzyl", "molecule": "O=[N+]([O-])CC(O)CCc1ccccc1", "product": "O=[N+]([O-])C[CH]CCc1ccccc1 + [OH]", "bond_dissociation_enthalpy_ev": 4.203}
{"substituent": "amino", "molecule": "NCC(O)C[N+](=O)[O-]", "product": "NC[CH]C[N+](=O)[O-] + [OH]", "bond_dissociation_enthalpy_ev": 4.206}
{"substituent": "methoxycarbonyl", "molecule": "COC(=O)CC(O)C[N+](=O)[O-]", "product": "COC(=O)C[CH]C[N+](=O)[O-] + [OH]", "bond_dissociation_enthalpy_ev": 4.208}
{"substituent": "ethynyl", "molecule": "C#CCC(O)C[N+](=O)[O-]", "product": "C#CC[CH]C[N+](=O)[O-] + [OH]", "bond_dissociation_enthalpy_ev": 4.216}
{"substituent": "carbamoyl", "molecule": "NC(=O)CC(O)C[N+](=O)[O-]", "product": "NC(=O)C[CH]C[N+](=O)[O-] + [OH]", "bond_dissociation_enthalpy_ev": 4.245}
{"substituent": "aminomethyl", "molecule": "NCCC(O)C[N+](=O)[O-]", "product": "NCC[CH]C[N+](=O)[O-] + [OH]", "bond_dissociation_enthalpy_ev": 4.250}
{"substituent": "acetamido", "molecule": "CC(=O)NCC(O)C[N+](=O)[O-]", "product": "CC(=O)NC[CH]C[N+](=O)[O-] + [OH]", "bond_dissociation_enthalpy_ev": 4.287}

{"substituent": "tert-butyl", "molecule": "CC(=O)OC1CCN(C(C)(C)C)C1", "product": "CC(=O)OC1[CH]N(C(C)(C)C)CC1 + [H]", "bond_dissociation_enthalpy_ev": 3.778}
{"substituent": "vinyl", "molecule": "C=CN1CCC(OC(C)=O)C1", "product": "C=CN1[CH]C(OC(C)=O)CC1 + [H]", "bond_dissociation_enthalpy_ev": 3.810}
{"substituent": "phenyl", "molecule": "CC(=O)OC1CCN(c2ccccc2)C1", "product": "CC(=O)OC1[CH]N(c2ccccc2)CC1 + [H]", "bond_dissociation_enthalpy_ev": 3.814}
{"substituent": "dimethylamino", "molecule": "CC(=O)OC1CCN(N(C)C)C1", "product": "CC(=O)OC1[CH]N(N(C)C)CC1 + [H]", "bond_dissociation_enthalpy_ev": 3.826}
{"substituent": "benzyl", "molecule": "CC(=O)OC1CCN(Cc2ccccc2)C1", "product": "CC(=O)OC1[CH]N(Cc2ccccc2)CC1 + [H]", "bond_dissociation_enthalpy_ev": 3.829}
{"substituent": "isopropyl", "molecule": "CC(=O)OC1CCN(C(C)C)C1", "product": "CC(=O)OC1[CH]N(C(C)C)CC1 + [H]", "bond_dissociation_enthalpy_ev": 3.847}
{"substituent": "methyl", "molecule": "CC(=O)OC1CCN(C)C1", "product": "CC(=O)OC1[CH]N(C)CC1 + [H]", "bond_dissociation_enthalpy_ev": 3.855}
{"substituent": "ethyl", "molecule": "CCN1CCC(OC(C)=O)C1", "product": "CCN1[CH]C(OC(C)=O)CC1 + [H]", "bond_dissociation_enthalpy_ev": 3.861}
{"substituent": "aminomethyl", "molecule": "CC(=O)OC1CCN(CN)C1", "product": "CC(=O)OC1[CH]N(CN)CC1 + [H]", "bond_dissociation_enthalpy_ev": 3.866}
{"substituent": "cyclopropyl", "molecule": "CC(=O)OC1CCN(C2CC2)C1", "product": "CC(=O)OC1[CH]N(C2CC2)CC1 + [H]", "bond_dissociation_enthalpy_ev": 3.874}
{"substituent": "acetyl", "molecule": "CC(=O)OC1CCN(C(C)=O)C1", "product": "CC(=O)OC1[CH]N(C(C)=O)CC1 + [H]", "bond_dissociation_enthalpy_ev": 3.888}
{"substituent": "H", "molecule": "CC(=O)OC1CCNC1", "product": "CC(=O)OC1[CH]NCC1 + [H]", "bond_dissociation_enthalpy_ev": 3.892}
{"substituent": "methylthio", "molecule": "CSN1CCC(OC(C)=O)C1", "product": "CSN1[CH]C(OC(C)=O)CC1 + [H]", "bond_dissociation_enthalpy_ev": 3.893}
{"substituent": "amino", "molecule": "CC(=O)OC1CCN(N)C1", "product": "CC(=O)OC1[CH]N(N)CC1 + [H]", "bond_dissociation_enthalpy_ev": 3.893}
{"substituent": "hydroxymethyl", "molecule": "CC(=O)OC1CCN(CO)C1", "product": "CC(=O)OC1[CH]N(CO)CC1 + [H]", "bond_dissociation_enthalpy_ev": 3.897}
{"substituent": "ethynyl", "molecule": "C#CN1CCC(OC(C)=O)C1", "product": "C#CN1[CH]C(OC(C)=O)CC1 + [H]", "bond_dissociation_enthalpy_ev": 3.900}
{"substituent": "carbamoyl", "molecule": "CC(=O)OC1CCN(C(N)=O)C1", "product": "CC(=O)OC1[CH]N(C(N)=O)CC1 + [H]", "bond_dissociation_enthalpy_ev": 3.900}
{"substituent": "formyl", "molecule": "CC(=O)OC1CCN(C=O)C1", "product": "CC(=O)OC1[CH]N(C=O)CC1 + [H]", "bond_dissociation_enthalpy_ev": 3.920}
{"substituent": "mercapto", "molecule": "CC(=O)OC1CCN(S)C1", "product": "CC(=O)OC1[CH]N(S)CC1 + [H]", "bond_dissociation_enthalpy_ev": 3.924}
{"substituent": "acetamido", "molecule": "CC(=O)NN1CCC(OC(C)=O)C1", "product": "CC(=O)NN1[CH]C(OC(C)=O)CC1 + [H]", "bond_dissociation_enthalpy_ev": 3.967}
{"substituent": "acetoxy", "molecule": "CC(=O)OC1CCN(OC(C)=O)C1", "product": "CC(=O)OC1[CH]N(OC(C)=O)CC1 + [H]", "bond_dissociation_enthalpy_ev": 3.970}
{"substituent": "carboxy", "molecule": "CC(=O)OC1CCN(C(=O)O)C1", "product": "CC(=O)OC1[CH]N(C(=O)O)CC1 + [H]", "bond_dissociation_enthalpy_ev": 3.970}
{"substituent": "methoxycarbonyl", "molecule": "COC(=O)N1CCC(OC(C)=O)C1", "product": "COC(=O)N1[CH]C(OC(C)=O)CC1 + [H]", "bond_dissociation_enthalpy_ev": 3.978}
{"substituent": "cyano", "molecule": "CC(=O)OC1CCN(C#N)C1", "product": "CC(=O)OC1[CH]N(C#N)CC1 + [H]", "bond_dissociation_enthalpy_ev": 3.998}
{"substituent": "methylsulfonyl", "molecule": "CC(=O)OC1CCN(S(C)(=O)=O)C1", "product": "CC(=O)OC1[CH]N(S(C)(=O)=O)CC1 + [H]", "bond_dissociation_enthalpy_ev": 4.000}
{"substituent": "nitro", "molecule": "CC(=O)OC1CCN([N+](=O)[O-])C1", "product": "CC(=O)OC1[CH]N([N+](=O)[O-])CC1 + [H]", "bond_dissociation_enthalpy_ev": 4.002}
{"substituent": "trifluoromethyl", "molecule": "CC(=O)OC1CCN(C(F)(F)F)C1", "product": "CC(=O)OC1[CH]N(C(F)(F)F)CC1 + [H]", "bond_dissociation_enthalpy_ev": 4.022}
{"substituent": "methoxy", "molecule": "CON1CCC(OC(C)=O)C1", "product": "CON1[CH]C(OC(C)=O)CC1 + [H]", "bond_dissociation_enthalpy_ev": 4.034}
{"substituent": "hydroxy", "molecule": "CC(=O)OC1CCN(O)C1", "product": "CC(=O)OC1[CH]N(O)CC1 + [H]", "bond_dissociation_enthalpy_ev": 4.063}

{"substituent": "dimethylphosphino", "molecule": "CC(=O)Cc1ccc(P(C)C)cc1", "product": "CC(=O)Cc1c[c]c(P(C)C)cc1 + [H]", "bond_dissociation_enthalpy_ev": 4.830}
{"substituent": "methyl", "molecule": "CC(=O)Cc1ccc(C)cc1", "product": "CC(=O)Cc1c[c]c(C)cc1 + [H]", "bond_dissociation_enthalpy_ev": 4.880}
{"substituent": "H", "molecule": "(2-oxopropyl)benzene, CC(=O)Cc1ccccc1", "product": "CC(=O)Cc1c[c]ccc1 + [H]", "bond_dissociation_enthalpy_ev": 4.883}
{"substituent": "methoxymethyl", "molecule": "COCc1ccc(CC(C)=O)cc1", "product": "COCc1[c]cc(CC(C)=O)cc1 + [H]", "bond_dissociation_enthalpy_ev": 4.888}
{"substituent": "cyanomethyl", "molecule": "CC(=O)Cc1ccc(CC#N)cc1", "product": "CC(=O)Cc1c[c]c(CC#N)cc1 + [H]", "bond_dissociation_enthalpy_ev": 4.889}
{"substituent": "methoxycarbonyl", "molecule": "COC(=O)c1ccc(CC(C)=O)cc1", "product": "COC(=O)c1[c]cc(CC(C)=O)cc1 + [H]", "bond_dissociation_enthalpy_ev": 4.932}
{"substituent": "trifluoromethyl", "molecule": "CC(=O)Cc1ccc(C(F)(F)F)cc1", "product": "CC(=O)Cc1c[c]c(C(F)(F)F)cc1 + [H]", "bond_dissociation_enthalpy_ev": 4.948}
{"substituent": "fluoro", "molecule": "CC(=O)Cc1ccc(F)cc1", "product": "CC(=O)Cc1c[c]c(F)cc1 + [H]", "bond_dissociation_enthalpy_ev": 4.995}